Acidities, calculated (gas phase, 298.15 K, ±0.6 kcal/mol)

C#CCc1cccnc1NC(C)=O:

| ion formed | atom | deprotonation enthalpy (kcal/mol) |
| --- | --- | --- |
| C#CCc1cccnc1[N-]C(C)=O | N | 345.0 |
| C#CCc1cccnc1NC([CH2-])=O | C | 362.2 |
| [C-]#CCc1cccnc1NC(C)=O | C | 367.5 |

CNC(=O)c1ccccc1:

| ion formed | atom | deprotonation enthalpy (kcal/mol) |
| --- | --- | --- |
| C[N-]C(=O)c1ccccc1 | N | 353.8 |

CC(C)(C)c1cccc(CCC(=O)O)c1:

| ion formed | atom | deprotonation enthalpy (kcal/mol) |
| --- | --- | --- |
| CC(C)(C)c1cccc(CCC(=O)[O-])c1 | O | 341.0 |
| CC(C)(C)c1cccc(C[CH-]C(=O)O)c1 | C | 363.0 |